Bond dissociation enthalpy by substituent, computed (isolated molecules, 298.15 K, machine-learned potential, ±0.5 kcal/mol):

substituent: molecule, product, bond dissociation enthalpy (kcal/mol)
isopropyl: CC(C)C1C=CCCC1, CC(C)[C]1C=CCCC1 + [H], 81.8
4-cyanophenyl: N#Cc1ccc(C2C=CCCC2)cc1, N#Cc1ccc([C]2C=CCCC2)cc1 + [H], 76.8
cyclobutyl: C1=CC(C2CCC2)CCC1, C1=C[C](C2CCC2)CCC1 + [H], 82.3
4-chlorophenyl: Clc1ccc(C2C=CCCC2)cc1, Clc1ccc([C]2C=CCCC2)cc1 + [H], 77.2
dimethylamino: CN(C)C1C=CCCC1, CN(C)[C]1C=CCCC1 + [H], 77.6
propynyl: CC#CC1C=CCCC1, CC#C[C]1C=CCCC1 + [H], 75.3
4-nitrophenyl: O=[N+]([O-])c1ccc(C2C=CCCC2)cc1, O=[N+]([O-])c1ccc([C]2C=CCCC2)cc1 + [H], 76.7
trimethylsilyl: C[Si](C)(C)C1C=CCCC1, C[Si](C)(C)[C]1C=CCCC1 + [H], 81.2